# Calculated vibrations (isolated molecules, harmonic)

## C#Cc1ccc(CN)cc1N(C)C, C11H14N2

Vibrational wavenumbers, cm⁻¹: 40, 81, 93, 127, 141, 155, 204, 214, 274, 290, 315, 322, 358, 397, 415, 425, 502, 521, 533, 602, 610, 629, 652, 713, 731, 766, 826, 859, 895, 914, 968, 992, 1024, 1073, 1082, 1123, 1126, 1169, 1177, 1179, 1217, 1233, 1241, 1291, 1306, 1334, 1362, 1426, 1447, 1450, 1481, 1493, 1505, 1508, 1513, 1528, 1537, 1609, 1649, 1660, 2158, 2963, 2969, 2996, 3053, 3084, 3088, 3134, 3168, 3179, 3201, 3222, 3462, 3503, 3592
Zero-point energy: 599 kJ/mol
Entropy at 298.15 K (vibrations below 60 cm^-1 counted as 60): 471.4 J/(mol K)
Rotational constants (GHz): 1.225, 0.587, 0.419

## C#Cc1ccc(OC(C)=O)cc1CO, C11H10O3

Vibrational wavenumbers, cm⁻¹: 29, 53, 69, 84, 92, 128, 148, 163, 269, 277, 302, 328, 398, 408, 435, 463, 506, 535, 581, 594, 618, 636, 661, 670, 731, 761, 785, 841, 879, 922, 960, 971, 997, 1032, 1068, 1071, 1126, 1180, 1202, 1219, 1247, 1268, 1302, 1320, 1381, 1410, 1426, 1462, 1480, 1487, 1505, 1529, 1621, 1657, 1825, 2158, 3025, 3068, 3114, 3143, 3185, 3197, 3204, 3229, 3458, 3810
Zero-point energy: 483 kJ/mol
Entropy at 298.15 K (vibrations below 60 cm^-1 counted as 60): 491.1 J/(mol K)
Rotational constants (GHz): 1.695, 0.354, 0.307

## C#Cc1ccc(SC)cc1C(C)=O, C11H10OS

Vibrational wavenumbers, cm⁻¹: 31, 46, 83, 129, 138, 157, 213, 217, 248, 257, 312, 352, 387, 401, 408, 447, 546, 575, 607, 622, 626, 641, 662, 717, 745, 750, 842, 854, 919, 976, 983, 988, 1000, 1047, 1085, 1127, 1158, 1220, 1254, 1297, 1324, 1359, 1398, 1426, 1468, 1477, 1485, 1492, 1511, 1584, 1633, 1736, 2158, 3049, 3056, 3133, 3142, 3152, 3163, 3184, 3206, 3227, 3458
Zero-point energy: 460 kJ/mol
Entropy at 298.15 K (vibrations below 60 cm^-1 counted as 60): 474.5 J/(mol K)
Rotational constants (GHz): 1.216, 0.467, 0.341

## C#Cc1ccc([N+](=O)[O-])cc1NC(C)=O, C10H8N2O3

Vibrational wavenumbers, cm⁻¹: 33, 37, 54, 80, 80, 111, 130, 206, 247, 253, 322, 338, 350, 403, 494, 504, 537, 557, 582, 603, 604, 624, 633, 670, 682, 739, 762, 781, 836, 853, 948, 950, 978, 980, 1027, 1059, 1098, 1141, 1199, 1255, 1280, 1287, 1329, 1383, 1405, 1462, 1475, 1495, 1496, 1566, 1594, 1645, 1655, 1775, 2158, 3054, 3127, 3173, 3211, 3247, 3271, 3455, 3594
Zero-point energy: 436 kJ/mol
Entropy at 298.15 K (vibrations below 60 cm^-1 counted as 60): 498.3 J/(mol K)
Rotational constants (GHz): 0.846, 0.443, 0.291

## C=Cc1cc(O)ccc1Cc1ccccc1, C15H14O

Vibrational wavenumbers, cm⁻¹: 22, 39, 51, 91, 140, 167, 198, 236, 264, 322, 335, 351, 395, 410, 439, 464, 497, 524, 542, 577, 610, 627, 679, 709, 738, 744, 759, 810, 826, 850, 861, 874, 909, 934, 947, 964, 971, 989, 1006, 1018, 1026, 1050, 1071, 1100, 1108, 1172, 1184, 1191, 1200, 1210, 1218, 1232, 1282, 1304, 1330, 1337, 1344, 1350, 1372, 1454, 1479, 1485, 1491, 1532, 1537, 1631, 1638, 1652, 1659, 1678, 3033, 3074, 3148, 3163, 3166, 3167, 3174, 3176, 3186, 3194, 3206, 3210, 3241, 3842
Zero-point energy: 647 kJ/mol
Entropy at 298.15 K (vibrations below 60 cm^-1 counted as 60): 488.8 J/(mol K)
Rotational constants (GHz): 1.002, 0.313, 0.279